Conformers of CC(=O)N(NC#Cn1cc(C)nn1)c1ccncn1, calculated (isolated molecules, atoms numbered as in the SMILES, hydrogens last, from a machine-learned potential, ±0.1 kcal/mol)

conformer	shape	energy above the lowest (kcal/mol)
1	C1-C2-N4-N5 2°; C2-N4-N5-C6 -99°; C2-N4-C14-C15 12°	0.00
2	C1-C2-N4-N5 2°; C2-N4-N5-C6 -99°; C2-N4-C14-C15 15°	0.53
3	C1-C2-N4-N5 -2°; C2-N4-N5-C6 100°; C2-N4-C14-C15 -16°	0.53
4	C1-C2-N4-N5 -178°; C2-N4-N5-C6 94°; C2-N4-C14-C15 -179°	1.94